Conformers (calculated, isolated molecules, atoms numbered as in the SMILES, hydrogens last, from a machine-learned potential, ±0.1 kcal/mol):

N#Cc1ccc(/C=C/C(=O)O)cc1

| conformer | shape | energy above the lowest (kcal/mol) |
| --- | --- | --- |
| 1 | C5-C6-C7-C8 2°; C7-C8-C9-O10 0°; C8-C9-O11-H18 -180° | 0.00 |
| 2 | C5-C6-C7-C8 -180°; C7-C8-C9-O10 180°; C8-C9-O11-H18 -180° | 0.43 |
| 3 | C5-C6-C7-C8 174°; C7-C8-C9-O10 0°; C8-C9-O11-H18 0° | 5.78 |
| 4 | C5-C6-C7-C8 -170°; C7-C8-C9-O10 -158°; C8-C9-O11-H18 9° | 7.09 |

N#Cc1ccc(/C=C\C(=O)O)cc1

| conformer | shape | energy above the lowest (kcal/mol) |
| --- | --- | --- |
| 1 | C5-C6-C7-C8 -148°; C7-C8-C9-O10 2°; C8-C9-O11-H18 -179° | 0.00 |
| 2 | C5-C6-C7-C8 -140°; C7-C8-C9-O10 -156°; C8-C9-O11-H18 178° | 1.15 |
| 3 | C5-C6-C7-C8 -142°; C7-C8-C9-O10 -144°; C8-C9-O11-H18 -1° | 4.49 |
| 4 | C5-C6-C7-C8 159°; C7-C8-C9-O10 38°; C8-C9-O11-H18 5° | 5.36 |
| 5 | C5-C6-C7-C8 -31°; C7-C8-C9-O10 -22°; C8-C9-O11-H18 -4° | 5.51 |